## Computed geometry (gas phase, Å, at the energy minimum)

### CN(C)/C=C\CCCl, C6H12ClN

20
CN(C)/C=C\CCCl C6H12ClN
H 0.9422 -1.5657 -0.3666
H 1.8360 1.5572 1.0724
H 1.9246 0.5511 -0.3818
H -0.1974 -2.6457 -1.1273
C -0.9044 0.6231 -0.5867
H -1.7216 1.2269 -0.9627
C 0.1470 2.7626 -0.3883
H -1.9211 -0.9956 -1.2962
Cl 0.5028 -3.7653 1.4493
H 1.1442 -0.0591 1.0922
H -0.8419 3.1617 -0.6007
H 0.6050 3.3732 0.3877
C -1.0027 -0.7034 -0.8030
C 1.2982 0.8225 0.4765
C -0.1079 -1.8410 -0.3975
N 0.0313 1.3946 0.0795
H -0.4196 -1.6254 1.7372
C -0.5224 -2.3793 0.9614
H -1.5487 -2.7350 0.9515
H 0.7563 2.8426 -1.2970

Rotational constants (GHz): 4.048, 0.659, 0.596

### CN(C)/C=C/CCF, C6H12FN

20
CN(C)/C=C/CCF C6H12FN
C -1.9274 -1.4579 1.9290
H -2.7240 -1.5901 1.1962
F -2.1427 -2.3771 2.9499
C 0.0216 1.0507 -2.0360
H -0.9416 -0.9492 -0.7516
H -0.5039 -2.7257 0.9926
H -1.0509 0.9395 -1.8879
H 2.0267 2.6951 -1.4361
H -2.0011 -0.4601 2.3600
C 2.0281 1.7637 -0.8731
H 0.1941 1.9169 -2.6710
H 2.6985 1.0543 -1.3740
H 1.0745 0.4391 1.0923
H 0.2010 -1.5196 2.0624
H 0.3949 0.1552 -2.5509
H 2.4207 1.9637 0.1219
C -0.5670 -1.6816 1.3049
C -0.3547 -0.7641 0.1391
C 0.4810 0.2844 0.1973
N 0.6721 1.2625 -0.7649

Rotational constants (GHz): 6.222, 0.685, 0.650